Calculated reaction enthalpies from bond strengths (gas phase, 298.15 K, bond dissociation enthalpies in kJ/mol, machine-learned potential, ±3 kJ/mol)

NCc1cccc(C(=O)CC(N)=O)c1 + hydrogen chloride, Cl → NCc1cccc(Cl)c1 + NC(=O)CC=O: ΔH 65.1 kJ/mol
  broken: C-C in NCc1cccc(C(=O)CC(N)=O)c1 417.2, Cl-H in hydrogen chloride, Cl 431.1
  formed: C-Cl in NCc1cccc(Cl)c1 406.0, C-H in NC(=O)CC=O 377.2

O=C(CC1CCC1)NCc1ccc([N+](=O)[O-])cc1 + water, O → O=[N+]([O-])c1ccc(O)cc1 + CNC(=O)CC1CCC1: ΔH 41.0 kJ/mol
  broken: C-C in O=C(CC1CCC1)NCc1ccc([N+](=O)[O-])cc1 408.2, O-H in water, O 496.4
  formed: C-O in O=[N+]([O-])c1ccc(O)cc1 472.2, C-H in CNC(=O)CC1CCC1 391.4